Calculated reaction enthalpies from bond strengths (gas phase, 298.15 K, bond dissociation enthalpies in kJ/mol, ±2 kJ/mol)

BrC1CNCC2CCCCC12 + [H][H] (hydrogen) -> C1CCC2CNCCC2C1 + Br (hydrogen bromide)
Broken: C-Br in BrC1CNCC2CCCCC12 307.1, H-H in [H][H] (hydrogen) 435.4
Formed: C-H in C1CCC2CNCCC2C1 420.3, Br-H in Br (hydrogen bromide) 364.7
ΔH = 742.5 - 785.0 = -42.5 kJ/mol